Bond dissociation enthalpies of NCC1CCN(F)C(=O)C1, calculated (gas phase, 298.15 K, ±2 kJ/mol)

bond	radicals formed	bond dissociation enthalpy (kJ/mol)
C-H	NCC1[CH]CN(F)C(=O)C1 + hydrogen atom, [H]	421
N-H	[NH]CC1CCN(F)C(=O)C1 + hydrogen atom, [H]	417
C-H	NC[C]1CCN(F)C(=O)C1 + hydrogen atom, [H]	409
C-H	NCC1[CH]C(=O)N(F)CC1 + hydrogen atom, [H]	398
C-H	NCC1C[CH]N(F)C(=O)C1 + hydrogen atom, [H]	397
C-H	N[CH]C1CCN(F)C(=O)C1 + hydrogen atom, [H]	386
C-N	amino radical, [NH2] + [CH2]C1CCN(F)C(=O)C1	362
C-C	[CH2]N + O=C1C[CH]CCN1F	344
F-N	NCC1CC[N]C(=O)C1 + fluorine atom, [F]	301